# Enthalpies of homolysis, computed (isolated molecules, 298.15 K, machine-learned potential, ±0.02 eV)

## FC(F)(F)C=C=CCc1ccncc1

bond	radicals formed	enthalpy of homolysis (eV)
C-F	[F] (fluorine atom) + F[C](F)C=C=CCc1ccncc1	5.155
C-C	F[C](F)F + [CH]=C=CCc1ccncc1	3.801
C-C	[CH]=C=CC(F)(F)F + [CH2]c1ccncc1	3.046
C-C	[CH2]C=C=CC(F)(F)F + [c]1ccncc1	3.918
C-H	FC(F)(F)[C]=C=CCc1ccncc1 + [H] (hydrogen atom)	4.157
C-H	FC(F)(F)C=C=[C]Cc1ccncc1 + [H] (hydrogen atom)	3.880
C-H	FC(F)(F)C=C=C[CH]c1ccncc1 + [H] (hydrogen atom)	3.559
C-H	FC(F)(F)C=C=CCc1[c]cncc1 + [H] (hydrogen atom)	4.929
C-H	FC(F)(F)C=C=CCc1c[c]ncc1 + [H] (hydrogen atom)	4.670

## FC(F)C=C=CCc1ccccc1

bond	radicals formed	enthalpy of homolysis (eV)
C-F	[F] (fluorine atom) + F[CH]C=C=CCc1ccccc1	4.724
C-C	F[CH]F + [CH]=C=CCc1ccccc1	3.627
C-C	[CH]=C=CC(F)F + [CH2]c1ccccc1 (benzyl radical)	2.977
C-C	[CH2]C=C=CC(F)F + [c]1ccccc1 (phenyl radical)	3.913
C-H	F[C](F)C=C=CCc1ccccc1 + [H] (hydrogen atom)	4.112
C-H	FC(F)[C]=C=CCc1ccccc1 + [H] (hydrogen atom)	4.063
C-H	FC(F)C=C=[C]Cc1ccccc1 + [H] (hydrogen atom)	3.867
C-H	FC(F)C=C=C[CH]c1ccccc1 + [H] (hydrogen atom)	3.456
C-H	FC(F)C=C=CCc1[c]cccc1 + [H] (hydrogen atom)	4.885
C-H	FC(F)C=C=CCc1c[c]ccc1 + [H] (hydrogen atom)	4.886
C-H	FC(F)C=C=CCc1cc[c]cc1 + [H] (hydrogen atom)	4.901

## FC(F)CC=C=CCc1ccccc1

bond	radicals formed	enthalpy of homolysis (eV)
C-F	[F] (fluorine atom) + F[CH]CC=C=CCc1ccccc1	5.301
C-C	F[CH]F + [CH2]C=C=CCc1ccccc1	3.683
C-C	[CH2]C(F)F + [CH]=C=CCc1ccccc1	3.622
C-C	[CH]=C=CCC(F)F + [CH2]c1ccccc1 (benzyl radical)	3.003
C-C	[CH2]C=C=CCC(F)F + [c]1ccccc1 (phenyl radical)	3.987
C-H	F[C](F)CC=C=CCc1ccccc1 + [H] (hydrogen atom)	4.474
C-H	FC(F)[CH]C=C=CCc1ccccc1 + [H] (hydrogen atom)	3.905
C-H	FC(F)C[C]=C=CCc1ccccc1 + [H] (hydrogen atom)	3.881
C-H	FC(F)CC=C=[C]Cc1ccccc1 + [H] (hydrogen atom)	3.927
C-H	FC(F)CC=C=C[CH]c1ccccc1 + [H] (hydrogen atom)	3.566
C-H	FC(F)CC=C=CCc1[c]cccc1 + [H] (hydrogen atom)	4.888
C-H	FC(F)CC=C=CCc1c[c]ccc1 + [H] (hydrogen atom)	4.888
C-H	FC(F)CC=C=CCc1cc[c]cc1 + [H] (hydrogen atom)	4.904

## N#CCC=C=CCC1CC1

bond	radicals formed	enthalpy of homolysis (eV)
C-C	[C]#N + [CH2]C=C=CCC1CC1	4.634
C-C	[CH2]C#N + [CH]=C=CCC1CC1	3.099
C-C	[CH]=C=CCC#N + [CH2]C1CC1	3.353
C-C	[CH2]C=C=CCC#N + [CH]1CC1	3.732
C-H	N#C[CH]C=C=CCC1CC1 + [H] (hydrogen atom)	3.550
C-H	N#CC[C]=C=CCC1CC1 + [H] (hydrogen atom)	3.939
C-H	N#CCC=C=[C]CC1CC1 + [H] (hydrogen atom)	3.825
C-H	N#CCC=C=C[CH]C1CC1 + [H] (hydrogen atom)	3.649
C-H	N#CCC=C=CC[C]1CC1 + [H] (hydrogen atom)	4.635
C-H	N#CCC=C=CCC1[CH]C1 + [H] (hydrogen atom)	4.721

## N#CCC=C=CCC=O

bond	radicals formed	enthalpy of homolysis (eV)
C-C	[C]#N + [CH2]C=C=CCC=O	4.631
C-C	[CH2]C#N + [CH]=C=CCC=O	3.076
C-C	[CH]=C=CCC#N + [CH2]C=O	3.143
C-C	[CH2]C=C=CCC#N + [CH]=O (formyl radical)	3.050
C-H	N#C[CH]C=C=CCC=O + [H] (hydrogen atom)	3.571
C-H	N#CC[C]=C=CCC=O + [H] (hydrogen atom)	3.918
C-H	N#CCC=C=[C]CC=O + [H] (hydrogen atom)	3.884
C-H	N#CCC=C=C[CH]C=O + [H] (hydrogen atom)	3.520
C-H	N#CCC=C=CC[C]=O + [H] (hydrogen atom)	3.878

## N#CCC=C=CCc1ccncc1

bond	radicals formed	enthalpy of homolysis (eV)
C-C	[C]#N + [CH2]C=C=CCc1ccncc1	4.611
C-C	[CH2]C#N + [CH]=C=CCc1ccncc1	3.089
C-C	[CH]=C=CCC#N + [CH2]c1ccncc1	2.959
C-C	[CH2]C=C=CCC#N + [c]1ccncc1	3.881
C-H	N#C[CH]C=C=CCc1ccncc1 + [H] (hydrogen atom)	3.560
C-H	N#CC[C]=C=CCc1ccncc1 + [H] (hydrogen atom)	3.909
C-H	N#CCC=C=[C]Cc1ccncc1 + [H] (hydrogen atom)	3.780
C-H	N#CCC=C=C[CH]c1ccncc1 + [H] (hydrogen atom)	3.462
C-H	N#CCC=C=CCc1[c]cncc1 + [H] (hydrogen atom)	4.905
C-H	N#CCC=C=CCc1c[c]ncc1 + [H] (hydrogen atom)	4.656

## N#CCCC=C=CCCO

bond	radicals formed	enthalpy of homolysis (eV)
C-C	[C]#N + [CH2]CC=C=CCCO	5.421
C-C	[CH2]C#N + [CH2]C=C=CCCO	3.175
C-C	[CH2]CC#N + [CH]=C=CCCO	3.599
C-C	[CH]=C=CCCC#N + [CH2]CO	3.615
C-C	[CH2]C=C=CCCC#N + [CH2]O	3.348
C-O	[CH2]CC=C=CCCC#N + [OH] (hydroxyl radical)	4.212
C-H	N#C[CH]CC=C=CCCO + [H] (hydrogen atom)	4.104
C-H	N#CC[CH]C=C=CCCO + [H] (hydrogen atom)	3.816
C-H	N#CCC[C]=C=CCCO + [H] (hydrogen atom)	3.936
C-H	N#CCCC=C=[C]CCO + [H] (hydrogen atom)	3.804
C-H	N#CCCC=C=C[CH]CO + [H] (hydrogen atom)	3.932
C-H	N#CCCC=C=CC[CH]O + [H] (hydrogen atom)	4.205
O-H	N#CCCC=C=CCC[O] + [H] (hydrogen atom)	4.617

## N#CCCC=C=COC(F)(F)F

bond	radicals formed	enthalpy of homolysis (eV)
C-C	[C]#N + [CH2]CC=C=COC(F)(F)F	5.261
C-C	[CH2]C#N + [CH2]C=C=COC(F)(F)F	3.054
C-C	[CH2]CC#N + [CH]=C=COC(F)(F)F	3.484
C-O	[CH]=C=CCCC#N + [O]C(F)(F)F	3.661
C-O	N#CCCC=C=C[O] + F[C](F)F	3.469
C-F	N#CCCC=C=CO[C](F)F + [F] (fluorine atom)	5.512
C-H	N#C[CH]CC=C=COC(F)(F)F + [H] (hydrogen atom)	4.083
C-H	N#CC[CH]C=C=COC(F)(F)F + [H] (hydrogen atom)	3.804
C-H	N#CCC[C]=C=COC(F)(F)F + [H] (hydrogen atom)	3.831
C-H	N#CCCC=C=[C]OC(F)(F)F + [H] (hydrogen atom)	4.379